**Calculated bond strengths (isolated molecules, 298.15 K, some bonds left out, from a machine-learned potential, ±0.4 kcal/mol)**

**CC(=S)C(F)F**

bond: radicals formed, bond dissociation enthalpy (kcal/mol)
C-C: methyl radical ([CH3]) + FC(F)[C]=S, 89.0
C-C: C[C]=S + F[CH]F, 85.1
C-H: [CH2]C(=S)C(F)F + hydrogen atom ([H]), 83.7
C-H: CC(=S)[C](F)F + hydrogen atom ([H]), 104.7

**CC(=S)C1CC1**

C-C: methyl radical ([CH3]) + S=[C]C1CC1, 84.4
C-C: C[C]=S + [CH]1CC1, 96.7
C-H: [CH2]C(=S)C1CC1 + hydrogen atom ([H]), 85.1
C-H: CC(=S)[C]1CC1 + hydrogen atom ([H]), 93.8
C-H: CC(=S)C1[CH]C1 + hydrogen atom ([H]), 110.5

**CC(=S)C=O**

C-C: methyl radical ([CH3]) + O=C[C]=S, 83.0
C-C: C[C]=S + formyl radical ([CH]=O), 76.9
C-H: [CH2]C(=S)C=O + hydrogen atom ([H]), 83.6

**CC(=S)CCO**

C-C: methyl radical ([CH3]) + OCC[C]=S, 83.6
C-C: C[C]=S + [CH2]CO, 84.7
C-C: [CH2]C(C)=S + [CH2]O, 69.2
C-O: [CH2]CC(C)=S + hydroxyl radical ([OH]), 94.9
C-H: [CH2]C(=S)CCO + hydrogen atom ([H]), 83.8
C-H: CC(=S)[CH]CO + hydrogen atom ([H]), 83.8
C-H: CC(=S)C[CH]O + hydrogen atom ([H]), 92.6
O-H: CC(=S)CC[O] + hydrogen atom ([H]), 105.5

**CC(=S)CO**

C-C: methyl radical ([CH3]) + OC[C]=S, 83.6
C-C: C[C]=S + [CH2]O, 79.7
C-O: [CH2]C(C)=S + hydroxyl radical ([OH]), 75.0
C-H: [CH2]C(=S)CO + hydrogen atom ([H]), 82.4
C-H: CC(=S)[CH]O + hydrogen atom ([H]), 72.4
O-H: CC(=S)C[O] + hydrogen atom ([H]), 104.2

**CC(=S)C[Si](C)(C)C**

C-C: methyl radical ([CH3]) + C[Si](C)(C)C[C]=S, 83.4
C-C: C[C]=S + [CH2][Si](C)(C)C, 85.4
C-Si: [CH2]C(C)=S + C[Si](C)C, 76.5
C-Si: CC(=S)C[Si](C)C + methyl radical ([CH3]), 92.2
C-H: [CH2]C(=S)C[Si](C)(C)C + hydrogen atom ([H]), 85.5
C-H: CC(=S)[CH][Si](C)(C)C + hydrogen atom ([H]), 85.2
C-H: [CH2][Si](C)(C)CC(C)=S + hydrogen atom ([H]), 101.1

**CC(=S)Cc1ccccc1**

C-C: methyl radical ([CH3]) + S=[C]Cc1ccccc1, 86.3
C-C: C[C]=S + benzyl radical ([CH2]c1ccccc1), 72.3
C-C: [CH2]C(C)=S + phenyl radical ([c]1ccccc1), 85.3
C-H: [CH2]C(=S)Cc1ccccc1 + hydrogen atom ([H]), 84.2
C-H: CC(=S)[CH]c1ccccc1 + hydrogen atom ([H]), 78.7
C-H: CC(=S)Cc1[c]cccc1 + hydrogen atom ([H]), 112.6
C-H: CC(=S)Cc1c[c]ccc1 + hydrogen atom ([H]), 112.6
C-H: CC(=S)Cc1cc[c]cc1 + hydrogen atom ([H]), 113.0

**CC(=S)OC(F)(F)F**

C-C: methyl radical ([CH3]) + FC(F)(F)O[C]=S, 90.0
C-O: C[C]=S + [O]C(F)(F)F, 96.3
C-O: CC([O])=S + F[C](F)F, 71.4
C-F: CC(=S)O[C](F)F + fluorine atom ([F]), 125.3
C-H: [CH2]C(=S)OC(F)(F)F + hydrogen atom ([H]), 89.1